# Computed electron affinities of radicals (isolated molecules, 298.15 K, from a machine-learned potential, ±0.03 eV)

radical: anion | electron affinity (eV)
- CCC[N]C(=O)OCC(C)C: CCC[N-]C(=O)OCC(C)C | 2.671
- [O]CCc1cncnc1Oc1cnc2cccc(C(F)F)c2c1: [O-]CCc1cncnc1Oc1cnc2cccc(C(F)F)c2c1 | 2.499